Calculated geometry of Cc1ccc(/N=N/[C@H]2CCCC[C@H]2CB(O)O)cc1CO, C15H23BN2O3 (gas phase, Å, at the energy minimum)

44
Cc1ccc(/N=N/[C@H]2CCCC[C@H]2CB(O)O)cc1CO
O 4.62 -1.64 -1.78
H 1.64 3.95 1.97
H -5.02 -3.12 -1.84
C -2.62 -2.13 -1.94
C 2.59 2.07 2.47
H 1.66 -0.68 -2.19
N 0.54 0.79 -0.17
H -4.78 -1.16 1.42
C 1.60 2.90 1.67
H 2.85 3.23 -0.05
C -4.31 -0.31 0.94
O 2.52 -1.02 -2.49
C -1.08 -0.53 -1.02
H 2.36 2.13 3.54
H -3.83 0.29 1.71
C 2.59 0.62 2.01
C -4.92 -2.46 -0.98
C 2.88 0.50 0.51
B 3.36 -1.22 -1.44
N 0.22 0.04 -1.11
H -0.63 -1.78 -2.70
H 0.58 2.55 1.88
H -5.03 -3.07 -0.08
H 1.61 0.17 2.22
H -1.79 0.61 0.65
H 3.65 -1.48 0.74
C 1.87 2.79 0.18
C -3.28 -0.77 -0.06
H -2.85 -2.90 -2.66
H -4.99 1.14 -0.17
H 5.17 -1.79 -1.02
H 1.13 3.35 -0.40
H -5.73 -1.74 -0.99
C -1.38 -1.51 -1.96
H 2.18 1.31 -1.36
C -2.03 -0.16 -0.07
H 3.33 0.04 2.56
C 2.94 -0.98 0.07
H 3.60 2.49 2.34
H 3.86 0.95 0.33
H 1.97 -1.44 0.27
O -5.37 0.41 0.32
C 1.89 1.34 -0.31
C -3.59 -1.77 -1.00

Rotational constants (GHz): 0.451, 0.168, 0.133